Conformers of C[C@@H]1CC[C@H]2CS[C@H]2C1, calculated (isolated molecules, atoms numbered as in the SMILES, hydrogens last, ±0.004 eV):

conformer: shape, ΔE (eV)
1: differs in other angles, 0.000
2: differs in other angles, 0.108
3: differs in other angles, 0.124